## Conformers, computed (gas phase, atoms numbered as in the SMILES, hydrogens last, from a machine-learned potential, ±0.4 kJ/mol)

### CC(C)(C)CNCC=O

conformer,shape,ΔE (kJ/mol)
1,C1-C2-C5-N6 -178°; C2-C5-N6-C7 -178°; C5-N6-C7-C8 -74°; N6-C7-C8-O9 -8°,0.0
2,C1-C2-C5-N6 -63°; C2-C5-N6-C7 175°; C5-N6-C7-C8 158°; N6-C7-C8-O9 -12°,0.4
3,C1-C2-C5-N6 -58°; C2-C5-N6-C7 107°; C5-N6-C7-C8 73°; N6-C7-C8-O9 6°,4.0
4,C1-C2-C5-N6 -56°; C2-C5-N6-C7 98°; C5-N6-C7-C8 147°; N6-C7-C8-O9 -9°; hydrogen bond N6-H···O9 2.22 Å,4.1
5,C1-C2-C5-N6 177°; C2-C5-N6-C7 176°; C5-N6-C7-C8 -172°; N6-C7-C8-O9 -141°,5.6

### O=P(O)(O)c1cccc(CCc2ccccc2)c1

conformer,shape,ΔE (kJ/mol)
1,O1-P2-O3-H19 -67°; O1-P2-O4-H20 10°; O1-P2-C5-C6 -149°; C8-C9-C10-C11 -86°; C9-C10-C11-C12 -54°,0.0
2,O1-P2-O3-H19 172°; O1-P2-O4-H20 18°; O1-P2-C5-C6 -21°; C8-C9-C10-C11 -90°; C9-C10-C11-C12 -58°,1.0
3,O1-P2-O3-H19 25°; O1-P2-O4-H20 50°; O1-P2-C5-C6 0°; C8-C9-C10-C11 -93°; C9-C10-C11-C12 62°,4.8
4,O1-P2-O3-H19 27°; O1-P2-O4-H20 48°; O1-P2-C5-C6 -171°; C8-C9-C10-C11 92°; C9-C10-C11-C12 179°,7.8

### COC(=O)[C@]12CCNC[C@H](C(F)(F)F)[C@H]1NCS2

conformer,shape,ΔE (kJ/mol)
1,C1-O2-C3-O4 4°; O2-C3-C5-C6 -33°; C9-C10-C11-F12 -72°,0.0
2,C1-O2-C3-O4 0°; O2-C3-C5-C6 -28°; C9-C10-C11-F12 163°,2.6
3,C1-O2-C3-O4 2°; O2-C3-C5-C6 -47°; C9-C10-C11-F12 -178°,3.7
4,C1-O2-C3-O4 -3°; O2-C3-C5-C6 150°; C9-C10-C11-F12 -57°,6.1
5,C1-O2-C3-O4 2°; O2-C3-C5-C6 -47°; C9-C10-C11-F12 -176°,7.9

### COC(=O)[C@]12CCNC[C@@H](C(F)(F)F)[C@@H]1NCS2

conformer,shape,ΔE (kJ/mol)
1,C1-O2-C3-O4 0°; O2-C3-C5-C6 -33°; C9-C10-C11-F12 73°; hydrogen bond N16-H···O4 2.27 Å,0.0
2,C1-O2-C3-O4 1°; O2-C3-C5-C6 152°; C9-C10-C11-F12 74°,6.3
3,C1-O2-C3-O4 4°; O2-C3-C5-C6 -36°; C9-C10-C11-F12 -45°,10.0

### CCc1ccccc1CN

conformer,shape,ΔE (kJ/mol)
1,C1-C2-C3-C4 -90°; C7-C8-C9-N10 -93°; C8-C9-N10-H22 58°,0.0
2,C1-C2-C3-C4 4°; C7-C8-C9-N10 -104°; C8-C9-N10-H22 177°,1.4
3,C1-C2-C3-C4 73°; C7-C8-C9-N10 -106°; C8-C9-N10-H22 53°,1.5
4,C1-C2-C3-C4 -90°; C7-C8-C9-N10 -82°; C8-C9-N10-H22 -56°,3.5
5,C1-C2-C3-C4 -103°; C7-C8-C9-N10 59°; C8-C9-N10-H22 60°,3.8

### NCCOC(=O)CCO

conformer,shape,ΔE (kJ/mol)
1,H10-N1-C2-C3 -57°; N1-C2-C3-O4 62°; C2-C3-O4-C5 -176°; C3-O4-C5-O6 1°; O4-C5-C7-C8 -173°; hydrogen bond O9-H···O6 2.15 Å,0.0
2,H10-N1-C2-C3 -63°; N1-C2-C3-O4 60°; C2-C3-O4-C5 -99°; C3-O4-C5-O6 -7°; O4-C5-C7-C8 -119°,6.0
3,H10-N1-C2-C3 -66°; N1-C2-C3-O4 61°; C2-C3-O4-C5 -100°; C3-O4-C5-O6 -6°; O4-C5-C7-C8 -57°,6.8
4,H10-N1-C2-C3 178°; N1-C2-C3-O4 66°; C2-C3-O4-C5 -177°; C3-O4-C5-O6 -1°; O4-C5-C7-C8 53°,8.7
5,H10-N1-C2-C3 60°; N1-C2-C3-O4 62°; C2-C3-O4-C5 -179°; C3-O4-C5-O6 0°; O4-C5-C7-C8 179°,11.3